Computed vibrations (gas phase, harmonic):

COC(=O)[C@H]1CC[C@@H](CN)[C@@H](C)C1, C10H19NO2

Vibrational wavenumbers, cm⁻¹: 24, 47, 85, 106, 132, 158, 195, 211, 221, 241, 260, 272, 281, 328, 363, 379, 413, 436, 516, 552, 598, 707, 763, 789, 818, 859, 878, 896, 921, 953, 978, 990, 1005, 1022, 1047, 1086, 1103, 1104, 1120, 1127, 1164, 1186, 1190, 1203, 1216, 1230, 1261, 1286, 1309, 1310, 1336, 1352, 1356, 1376, 1383, 1392, 1399, 1413, 1421, 1437, 1479, 1487, 1494, 1496, 1502, 1505, 1509, 1514, 1530, 1657, 1790, 2986, 2997, 3009, 3025, 3031, 3034, 3039, 3044, 3063, 3076, 3086, 3094, 3104, 3106, 3110, 3144, 3176, 3495, 3583
Zero-point energy: 180.7 kcal/mol
Entropy at 298.15 K (vibrations below 60 cm^-1 counted as 60): 490.9 J/(mol K)
Rotational constants (GHz): 1.396, 0.428, 0.381

COC(=O)[C@H]1CC[C@@H](COc2onc3c2CCC3)[C@@H](N(C)C)C1, C17H26N2O4

Vibrational wavenumbers, cm⁻¹: 12, 20, 22, 34, 66, 80, 93, 110, 128, 137, 151, 158, 174, 204, 220, 238, 250, 256, 268, 275, 310, 327, 340, 358, 368, 388, 407, 414, 464, 509, 521, 547, 572, 586, 625, 633, 644, 694, 696, 718, 774, 778, 802, 832, 855, 866, 880, 892, 914, 917, 927, 955, 979, 995, 1004, 1017, 1017, 1052, 1066, 1068, 1077, 1096, 1105, 1114, 1127, 1148, 1154, 1158, 1165, 1182, 1186, 1190, 1212, 1215, 1226, 1238, 1239, 1263, 1276, 1285, 1296, 1309, 1313, 1315, 1332, 1338, 1343, 1358, 1366, 1380, 1386, 1396, 1410, 1419, 1432, 1445, 1464, 1477, 1479, 1486, 1490, 1494, 1496, 1497, 1501, 1504, 1509, 1512, 1513, 1517, 1523, 1531, 1577, 1722, 1790, 2868, 2932, 2940, 3027, 3030, 3041, 3043, 3056, 3060, 3062, 3065, 3076, 3089, 3094, 3097, 3098, 3102, 3105, 3116, 3116, 3127, 3143, 3146, 3148, 3161, 3178
Zero-point energy: 266.1 kcal/mol
Entropy at 298.15 K (vibrations below 60 cm^-1 counted as 60): 652.4 J/(mol K)
Rotational constants (GHz): 0.450, 0.124, 0.102

COC(=O)[C@H]1CC[C@](Cl)(/C=N/O)CNc2ccc(CO)nc21, C14H18ClN3O4

Vibrational wavenumbers, cm⁻¹: 16, 29, 42, 62, 64, 80, 88, 119, 146, 152, 157, 172, 185, 199, 212, 255, 267, 299, 314, 320, 336, 344, 372, 395, 406, 417, 431, 452, 467, 483, 493, 548, 554, 570, 595, 620, 641, 670, 742, 753, 774, 787, 819, 831, 838, 869, 916, 930, 955, 968, 975, 995, 1001, 1040, 1047, 1068, 1102, 1113, 1123, 1142, 1169, 1185, 1207, 1211, 1218, 1228, 1245, 1262, 1269, 1279, 1282, 1297, 1312, 1321, 1333, 1348, 1364, 1382, 1386, 1410, 1430, 1445, 1473, 1478, 1483, 1496, 1497, 1504, 1506, 1518, 1530, 1548, 1630, 1650, 1694, 1783, 3005, 3038, 3039, 3047, 3064, 3065, 3087, 3102, 3112, 3128, 3148, 3166, 3172, 3182, 3193, 3592, 3686, 3841
Zero-point energy: 201.3 kcal/mol
Entropy at 298.15 K (vibrations below 60 cm^-1 counted as 60): 635.5 J/(mol K)
Rotational constants (GHz): 0.338, 0.200, 0.157

COC(=O)[C@H]1CC[C@](F)(C(F)(F)F)CSC1, C9H12F4O2S

Vibrational wavenumbers, cm⁻¹: 30, 46, 66, 72, 117, 153, 162, 166, 184, 221, 236, 260, 271, 306, 332, 341, 384, 401, 418, 445, 473, 566, 573, 588, 623, 705, 710, 744, 761, 803, 826, 838, 884, 932, 976, 985, 1007, 1045, 1079, 1095, 1136, 1173, 1186, 1202, 1215, 1217, 1231, 1242, 1253, 1293, 1301, 1306, 1328, 1339, 1357, 1378, 1404, 1415, 1454, 1459, 1480, 1492, 1497, 1502, 1509, 1792, 3022, 3058, 3062, 3066, 3067, 3076, 3112, 3125, 3127, 3132, 3150, 3181
Zero-point energy: 133.2 kcal/mol
Entropy at 298.15 K (vibrations below 60 cm^-1 counted as 60): 528.1 J/(mol K)
Rotational constants (GHz): 1.024, 0.250, 0.228

COC(=O)[C@H]1CC[C@@](F)(C(F)(F)F)CSC1, C9H12F4O2S

Vibrational wavenumbers, cm⁻¹: 33, 54, 62, 75, 117, 135, 160, 179, 197, 230, 238, 255, 281, 333, 343, 356, 374, 398, 433, 472, 486, 549, 578, 584, 597, 655, 698, 747, 785, 809, 827, 861, 878, 899, 939, 1000, 1007, 1046, 1060, 1100, 1143, 1186, 1191, 1202, 1216, 1220, 1222, 1232, 1242, 1261, 1289, 1296, 1336, 1358, 1363, 1389, 1397, 1430, 1460, 1471, 1480, 1484, 1494, 1497, 1508, 1789, 3005, 3052, 3057, 3068, 3071, 3082, 3111, 3131, 3134, 3134, 3152, 3183
Zero-point energy: 133.2 kcal/mol
Entropy at 298.15 K (vibrations below 60 cm^-1 counted as 60): 525.9 J/(mol K)
Rotational constants (GHz): 0.839, 0.298, 0.290

COC(=O)[C@H]1CC[C@H](F)[C@@H]1N, C7H12FNO2

Vibrational wavenumbers, cm⁻¹: 29, 67, 91, 117, 155, 168, 239, 253, 283, 331, 347, 387, 482, 507, 578, 699, 730, 778, 807, 842, 867, 929, 933, 976, 990, 1038, 1064, 1085, 1144, 1152, 1168, 1186, 1212, 1226, 1253, 1267, 1268, 1304, 1337, 1339, 1346, 1382, 1411, 1437, 1480, 1482, 1497, 1509, 1512, 1652, 1783, 3042, 3055, 3065, 3066, 3076, 3117, 3122, 3136, 3148, 3180, 3512, 3603
Zero-point energy: 121.9 kcal/mol
Entropy at 298.15 K (vibrations below 60 cm^-1 counted as 60): 439.0 J/(mol K)
Rotational constants (GHz): 2.100, 0.693, 0.592